## Computed heats of reaction (gas phase, 298.15 K, from a machine-learned potential, ±0.6 kcal/mol)

reaction,type,reaction enthalpy (kcal/mol),ΔG (kcal/mol),log10 K
C=CCC#CCCl + Br → CC(Br)CC#CCCl,addition of hydrogen bromide to the C=C bond,-19.7,-8.8,6.4
C=CCC#CCCl + Br → ClCC#CCCCBr,addition of hydrogen bromide to the C=C bond,-18.1,-7.0,5.1
C=CCC#CCCl + O → OCCCC#CCCl,addition of water to the C=C bond,-9.6,1.5,-1.1
C=CCC#CCCl + Cl → CC(Cl)CC#CCCl,addition of hydrogen chloride to the C=C bond,-17.9,-7.2,5.3
COP(=O)(O)OCCO + C → CCOP(=O)(O)OC + CO,exchange of groups with methane,9.3,5.3,-3.9
COP(=O)(O)OCCO + ClCl → O=P(O)(OCCl)OCCO + Cl,chlorination of a saturated carbon,-25.5,-25.3,18.6
COP(=O)(O)OCCO + O → CO + O=P(O)(O)OCCO,hydrolysis of the phosphate,3.2,2.1,-1.5
COP(=O)(O)OCCO + O → COP(=O)(O)O + OCCO,hydrolysis of the phosphate,6.1,2.9,-2.1
CSc1ncc[nH]1 + O[N+](=O)[O-] → CSc1ncc([N+](=O)[O-])[nH]1 + O,nitration of the aromatic ring with nitric acid,-28.6,-27.1,19.9
CSc1ncc[nH]1 + O[N+](=O)[O-] → CSc1nc([N+](=O)[O-])c[nH]1 + O,nitration of the aromatic ring with nitric acid,-28.5,-27.2,19.9
CSc1ncc[nH]1 + ClCl → CSc1nc(Cl)c[nH]1 + Cl,chlorination of the aromatic ring,-27.7,-27.2,20.0
CSc1ncc[nH]1 + OO → CS(=O)c1ncc[nH]1 + O,oxidation of the sulfur atom with hydrogen peroxide,-50.4,-48.7,35.7
CCC(C)(C)CN + ClCl → CCC(C)(CN)CCl + Cl,chlorination of a saturated carbon,-29.8,-29.1,21.4
CCC(C)(C)CN + ClCl → CC(Cl)C(C)(C)CN + Cl,chlorination of a saturated carbon,-32.3,-31.3,23.0
CCC(C)(C)CN + C → CC(C)CN + CCC,exchange of groups with methane,4.1,2.0,-1.4
CCC(C)(C)CN + C → CC + CCC(C)CN,exchange of groups with methane,4.8,3.2,-2.3
N#CCSCF + C → C#N + CCSCF,exchange of groups with methane,6.4,6.0,-4.4
N#CCSCF + C → CC#N + CSCF,exchange of groups with methane,-1.1,-2.4,1.8
N#CCSCF + OO → N#CCS(=O)CF + O,oxidation of the sulfur atom with hydrogen peroxide,-45.9,-44.4,32.5
N#CCSCF + O → NC(=O)CSCF,addition of water to the C≡N bond,-20.1,-8.6,6.3
C=CCOCC=CN + [H][H] → CCCOCC=CN,hydrogenation of the C=C bond,-30.6,-22.4,16.4
C=CCOCC=CN + BrBr → NC=CCOCC(Br)CBr,addition of bromine to the C=C bond,-30.5,-18.7,13.7
C=CCOCC=CN + Br → NC=CCOCCCBr,addition of hydrogen bromide to the C=C bond,-18.9,-7.9,5.8
C=CCOCC=CN + Br → C=CCOCCC(N)Br,addition of hydrogen bromide to the C=C bond,-18.3,-7.3,5.4